## Calculated isomers (isolated molecules, 298.15 K, ±0.5 kcal/mol)

### C3H8ClNO3S

{"isomer": "CS(=O)(=O)C[C@](N)(O)Cl", "delta_h_relative_to_the_lowest_isomer_listed_kcal_per_mol": 0.0}
{"isomer": "CS(=O)(=O)[C@](N)(O)CCl", "delta_h_relative_to_the_lowest_isomer_listed_kcal_per_mol": 5.3}
{"isomer": "O=S(=O)(CCO)NCCl", "delta_h_relative_to_the_lowest_isomer_listed_kcal_per_mol": 9.2}
{"isomer": "O=S(=O)(CCl)NCCO", "delta_h_relative_to_the_lowest_isomer_listed_kcal_per_mol": 14.4}
{"isomer": "COCNS(=O)(=O)CCl", "delta_h_relative_to_the_lowest_isomer_listed_kcal_per_mol": 21.1}
{"isomer": "COCS(=O)(=O)NCCl", "delta_h_relative_to_the_lowest_isomer_listed_kcal_per_mol": 24.4}

### C13H22O

{"isomer": "C1CC[C@]23CCCO[C@H]2CCC[C@@H]3C1", "delta_h_relative_to_the_lowest_isomer_listed_kcal_per_mol": 0.0}
{"isomer": "C1CC[C@H]2C[C@H]3OCC[C@H]3CC[C@@H]2C1", "delta_h_relative_to_the_lowest_isomer_listed_kcal_per_mol": 4.6}
{"isomer": "C1CC[C@H]2C[C@H]3CCC[C@H]3O[C@H]2CC1", "delta_h_relative_to_the_lowest_isomer_listed_kcal_per_mol": 8.2}
{"isomer": "CC(C)(C)[C@H]1C[C@@H](C2CC2)CCC1=O", "delta_h_relative_to_the_lowest_isomer_listed_kcal_per_mol": 19.1}
{"isomer": "CC(C)(C)[C@H]1CCC(=O)[C@@H](C2CC2)C1", "delta_h_relative_to_the_lowest_isomer_listed_kcal_per_mol": 19.7}
{"isomer": "C1CC[C@H]2C[C@@H](OC3CC3)CC[C@@H]2C1", "delta_h_relative_to_the_lowest_isomer_listed_kcal_per_mol": 23.8}